**Deprotonation enthalpies, calculated (isolated molecules, 298.15 K, ±0.6 kcal/mol)**

**COC(N)(OCC(F)(F)F)c1nnn[nH]1**

{"ion_formed": "COC(N)(OCC(F)(F)F)c1nnn[n-]1", "atom": "N", "deprotonation_enthalpy_kcal_per_mol": 319.8}
{"ion_formed": "COC([NH-])(OCC(F)(F)F)c1nnn[nH]1", "atom": "N", "deprotonation_enthalpy_kcal_per_mol": 350.7}

**COC(N)C(CF)Oc1nc(F)no1**

{"ion_formed": "COC([NH-])C(CF)Oc1nc(F)no1", "atom": "N", "deprotonation_enthalpy_kcal_per_mol": 366.2}